**Reaction thermochemistry (computed, gas phase, 298.15 K, ±0.7 kcal/mol)**

reaction: ΔH (kcal/mol)
- CSC1CC=CCC1C(=O)OC[Si](C)(C)C -> CSC=CC(=O)OC[Si](C)(C)C + C=CC=C: 37.2
- CC(=O)CC(Cl)(CO)CO + Cl -> CC(=O)CC(CO)CO + ClCl: 32.3
- CC + O=CCC(CO)CO -> CC(=O)CC(CO)CO + C: -11.2
- NC1(Cl)CC(=O)N(c2ccccc2)C1 + Cl -> NC1CC(=O)N(c2ccccc2)C1 + ClCl: 34.6
- NC1CN(c2ccccc2)C(=O)C1Cl + Cl -> NC1CC(=O)N(c2ccccc2)C1 + ClCl: 27.6
- O=C1OC(c2ccccc2)CC1(Cl)c1ccccc1 + Cl -> O=C1OC(c2ccccc2)CC1c1ccccc1 + ClCl: 27.3
- O=C1OC(c2ccccc2)CC1c1ccccc1Cl + Cl -> O=C1OC(c2ccccc2)CC1c1ccccc1 + ClCl: 29.9
- O=[N+]([O-])c1c[nH]c(C2CO2)c1 + O -> c1c[nH]c(C2CO2)c1 + O[N+](=O)[O-]: 30.9
- OCC(O)c1ccc[nH]1 -> c1c[nH]c(C2CO2)c1 + O: 24.0
- C=CCN + O=C(O)OCF -> C=CCNC(=O)OCF + O: -9.6
- CC(Br)CNC(=O)OCF -> C=CCNC(=O)OCF + Br: 21.2
- CC=CC(O)[N+](=O)[O-] + O -> CCC(O)C(O)[N+](=O)[O-]: -11.8
- CCC(=O)C(O)[N+](=O)[O-] + [H][H] -> CCC(O)C(O)[N+](=O)[O-]: -18.3
- O=C(O)c1cc2ccc(Br)c([N+](=O)[O-])c2o1 + O -> O=C(O)c1cc2ccc(Br)cc2o1 + O[N+](=O)[O-]: 18.9
- COC(=O)c1cc2ccc(Br)cc2o1 + O -> O=C(O)c1cc2ccc(Br)cc2o1 + CO: 5.3
- COc1c[nH]c(CCl)n1 + Cl -> COc1c[nH]c(C)n1 + ClCl: 26.7
- COc1nc(C)[nH]c1Cl + Cl -> COc1c[nH]c(C)n1 + ClCl: 25.5
- C=C1CCC(CO)CC1C1CC1 + O -> OCC1CCC(CO)C(C2CC2)C1: -7.4
- C=C1CCC(CO)C(C2CC2)C1 + O -> OCC1CCC(CO)C(C2CC2)C1: -8.9
- O=C1CC(C2CC2)CCN1Cc1cccc([N+](=O)[O-])c1 + O -> O=C1CC(C2CC2)CCN1Cc1ccccc1 + O[N+](=O)[O-]: 30.9
- O=C1CC(C2CC2)CCN1Cc1ccccc1[N+](=O)[O-] + O -> O=C1CC(C2CC2)CCN1Cc1ccccc1 + O[N+](=O)[O-]: 27.0
- CC + O=Cc1nc(C(F)(F)F)c[nH]1 -> CC(=O)c1nc(C(F)(F)F)c[nH]1 + C: -11.5
- CC(=O)c1nc(C(F)(F)F)c(Cl)[nH]1 + Cl -> CC(=O)c1nc(C(F)(F)F)c[nH]1 + ClCl: 23.0